Conformers, calculated (isolated molecules, atoms numbered as in the SMILES, hydrogens last, ±0.4 kJ/mol):

NC(=O)C1CCN(O)CC1:

conformer	shape	energy above the lowest (kJ/mol)
1	H11-N1-C2-O3 0°; N1-C2-C4-C5 117°; C6-N7-O8-H18 121°; C2 on C4 equatorial; O8 on N7 equatorial	0.0
2	H11-N1-C2-O3 0°; N1-C2-C4-C5 -63°; C6-N7-O8-H18 121°; C2 on C4 equatorial; O8 on N7 equatorial	5.1
3	H11-N1-C2-O3 9°; N1-C2-C4-C5 -175°; C6-N7-O8-H18 -121°; C2 on C4 axial; O8 on N7 equatorial	5.1
4	H11-N1-C2-O3 -168°; N1-C2-C4-C5 178°; C6-N7-O8-H18 -120°; C2 on C4 axial; O8 on N7 axial	7.4
5	H11-N1-C2-O3 178°; N1-C2-C4-C5 -61°; C6-N7-O8-H18 -59°; C2 on C4 equatorial; O8 on N7 equatorial	13.5

NC(=O)COCOCc1ccc(N)cc1:

conformer	shape	energy above the lowest (kJ/mol)
1	H16-N1-C2-O3 0°; N1-C2-C4-O5 -2°; C2-C4-O5-C6 174°; C4-O5-C6-O7 63°; O5-C6-O7-C8 63°	0.0
2	H16-N1-C2-O3 -171°; N1-C2-C4-O5 8°; C2-C4-O5-C6 90°; C4-O5-C6-O7 67°; O5-C6-O7-C8 63°	2.7
3	H16-N1-C2-O3 -176°; N1-C2-C4-O5 -3°; C2-C4-O5-C6 178°; C4-O5-C6-O7 -64°; O5-C6-O7-C8 -67°	4.3
4	H16-N1-C2-O3 -3°; N1-C2-C4-O5 -3°; C2-C4-O5-C6 178°; C4-O5-C6-O7 -65°; O5-C6-O7-C8 -68°	4.9
5	H16-N1-C2-O3 -171°; N1-C2-C4-O5 8°; C2-C4-O5-C6 94°; C4-O5-C6-O7 65°; O5-C6-O7-C8 61°	5.4

CC(=O)[C@@]1(N(CNN)c2ncc[nH]2)CCCNCC[C@@H]1S(N)(=O)=O:

conformer	shape	energy above the lowest (kJ/mol)
1	C1-C2-C4-N5 -138°; C2-C4-N5-C6 -160°; C4-N5-C6-N7 162°; N5-C6-N7-N8 -65°; C6-N7-N8-H31 -29°; hydrogen bond N8-H···O24 2.05 Å; hydrogen bond N22-H···O3 1.87 Å	0.0
2	C1-C2-C4-N5 92°; C2-C4-N5-C6 94°; C4-N5-C6-N7 83°; N5-C6-N7-N8 54°; C6-N7-N8-H31 -115°; hydrogen bond N8-H···O24 2.14 Å	5.1
3	C1-C2-C4-N5 147°; C2-C4-N5-C6 -33°; C4-N5-C6-N7 112°; N5-C6-N7-N8 60°; C6-N7-N8-H31 -35°; hydrogen bond N7-H···O3 2.25 Å; hydrogen bond N22-H···N10 1.94 Å	12.9
4	C1-C2-C4-N5 10°; C2-C4-N5-C6 72°; C4-N5-C6-N7 122°; N5-C6-N7-N8 -175°; C6-N7-N8-H31 33°	20.5
5	C1-C2-C4-N5 -44°; C2-C4-N5-C6 109°; C4-N5-C6-N7 73°; N5-C6-N7-N8 172°; C6-N7-N8-H31 86°; hydrogen bond N7-H···O24 2.25 Å	22.9